Reaction enthalpies from bond strengths (computed, gas phase, 298.15 K, bond dissociation enthalpies in kJ/mol, ±2 kJ/mol)

C1CC(C2CO2)=NN1 + methane (C) → methyloxirane (CC1CO1) + C1=NNCC1
Broken: C-C in C1CC(C2CO2)=NN1 456.1, C-H in methane (C) 438.0
Formed: C-C in methyloxirane (CC1CO1) 404.7, C-H in C1=NNCC1 468.2
ΔH = 894.1 - 872.9 = 21.2 kJ/mol

C=CCCC(C)[N+](=O)[O-] + chloromethane (CCl) → CC(C)[N+](=O)[O-] + C=CCCCl
Broken: C-C in C=CCCC(C)[N+](=O)[O-] 367.4, C-Cl in chloromethane (CCl) 349.7
Formed: C-C in CC(C)[N+](=O)[O-] 365.0, C-Cl in C=CCCCl 355.4
ΔH = 717.1 - 720.4 = -3.3 kJ/mol

c1cc2nocc2nn1 + chlorine (ClCl) → Clc1onc2ccnnc12 + hydrogen chloride (Cl)
Broken: C-H in c1cc2nocc2nn1 501.0, Cl-Cl in chlorine (ClCl) 242.0
Formed: C-Cl in Clc1onc2ccnnc12 417.4, H-Cl in hydrogen chloride (Cl) 431.1
ΔH = 743.0 - 848.5 = -105.5 kJ/mol

C#CCC(=O)S + hydrogen bromide (Br) → O=C(S)Br + propyne (C#CC)
Broken: C-C in C#CCC(=O)S 285.6, Br-H in hydrogen bromide (Br) 364.7
Formed: C-Br in O=C(S)Br 259.8, C-H in propyne (C#CC) 382.9
ΔH = 650.3 - 642.7 = 7.6 kJ/mol